Distorted molecules: computed positions (Å) and forces (eV/Å, ±0.009); atoms in the order of the SMILES, hydrogens last

N[C@](O)(CC=O)c1ccc([N+](=O)[O-])cc1:

Energy above the relaxed shape: 1.58 eV

25
positions, forces
N 2.06 1.10 0.48 -0.13 4.40 1.20
C 0.71 1.35 -0.01 -1.07 -2.23 1.41
O 0.54 2.07 -1.20 0.95 0.85 0.46
C -0.20 2.03 1.16 2.95 -4.18 -0.39
C 0.23 3.36 1.41 -0.16 3.22 1.48
O 1.04 4.03 0.78 -0.46 -0.85 0.32
C 0.19 -0.08 -0.23 -1.67 2.68 -2.70
C -0.64 -0.36 -1.33 -1.30 -0.55 -1.09
C -1.28 -1.65 -1.56 2.98 3.78 0.68
C -0.87 -2.62 -0.72 -0.78 -0.45 1.28
N -1.52 -3.94 -0.93 4.08 1.41 4.31
O -1.24 -4.75 -0.07 -0.30 -1.17 0.49
O -2.15 -4.08 -1.87 -3.26 -1.02 -4.32
C -0.11 -2.33 0.41 0.68 -2.82 2.27
C 0.41 -1.06 0.64 0.96 -3.00 2.14
H 2.62 0.74 -0.24 0.68 -0.85 -1.28
H 2.47 2.09 0.62 -0.51 -2.03 0.04
H 0.98 2.91 -0.99 -0.45 -0.29 -0.48
H -1.18 1.99 0.78 -1.54 0.13 -0.25
H -0.13 1.34 2.11 -0.23 1.48 -1.63
H -0.30 3.84 2.30 0.62 -0.17 -0.68
H -0.83 0.46 -2.05 0.01 -0.52 0.43
H -1.83 -1.85 -2.40 -1.16 -0.18 -1.38
H 0.11 -3.19 1.22 -0.56 2.05 -2.16
H 1.07 -0.96 1.50 -0.33 0.29 -0.17

CO/C(=C/c1ccc(F)cc1)C1CC1:

Energy above the relaxed shape: 1.06 eV

27
positions, forces
C 1.45 -2.66 1.72 1.90 1.81 -1.42
O 0.38 -2.40 0.89 -0.92 -1.99 -0.58
C 0.08 -1.21 0.41 1.39 1.72 0.72
C 0.81 -0.09 0.71 -0.82 -2.43 0.15
C 0.50 1.21 0.20 0.47 3.79 -0.60
C 0.32 1.55 -1.16 -0.44 -2.01 0.73
C 0.06 2.85 -1.61 0.20 -2.95 -1.60
C 0.08 3.83 -0.72 0.16 1.13 1.85
F -0.03 5.07 -1.13 -0.38 1.79 -0.61
C 0.29 3.64 0.64 0.74 -0.34 -0.08
C 0.57 2.37 1.07 -0.70 -1.70 -1.72
C -1.11 -1.24 -0.41 0.07 0.15 -1.36
C -2.09 -2.38 -0.44 -0.30 -0.63 2.91
C -1.17 -2.19 -1.58 1.27 -2.43 1.09
H 1.49 -3.70 1.92 0.01 -0.72 0.28
H 2.42 -2.28 1.27 -0.88 -0.79 0.16
H 1.35 -2.04 2.57 -0.18 0.34 1.77
H 1.60 -0.22 1.44 -0.03 0.36 -0.17
H 0.32 0.65 -1.81 0.05 1.05 -0.09
H -0.08 2.99 -2.67 -0.01 0.38 0.12
H 0.45 4.45 1.33 -0.31 0.34 -0.10
H 0.79 2.18 2.06 0.40 -0.16 1.90
H -1.44 -0.25 -0.64 -0.65 0.53 -0.03
H -1.88 -3.17 0.38 -0.39 1.12 -1.70
H -3.13 -2.06 -0.50 0.35 -0.35 -0.19
H -1.64 -2.05 -2.49 -0.78 1.23 -1.77
H -0.41 -2.98 -1.69 -0.22 0.77 0.36

C=C/C=C(\C(=O)C(C)C)c1ccc([N+](=O)[O-])cc1:

Energy above the relaxed shape: 9.66 eV

33
positions, forces
C 3.66 1.52 2.51 -15.29 -14.45 -2.20
C 2.78 1.31 1.36 6.61 5.34 1.70
C 1.85 0.32 1.29 -3.94 -1.55 -2.56
C 0.91 0.09 0.24 5.45 3.53 -0.24
C 1.16 0.91 -1.05 -0.42 1.56 -0.75
O 2.26 1.32 -1.48 -2.79 -1.55 1.30
C -0.27 1.50 -1.69 9.79 7.45 3.93
C -0.80 2.45 -0.40 -0.45 0.11 -8.28
C 0.16 2.16 -3.01 -13.47 13.76 15.50
C -0.07 -0.89 0.29 1.33 2.55 3.90
C -0.22 -1.70 -0.67 -0.38 -4.72 -9.88
C -1.17 -2.72 -0.83 -2.39 -0.83 4.97
C -1.92 -2.96 0.37 1.80 3.99 1.25
N -2.98 -3.92 0.42 -1.16 -2.68 0.15
O -3.19 -4.62 -0.56 0.69 0.60 -1.41
O -3.62 -4.19 1.44 0.74 1.68 0.83
C -1.71 -2.05 1.53 -1.60 -4.16 -2.32
C -0.72 -1.12 1.44 -3.43 0.76 4.56
H 4.25 2.13 2.59 10.93 11.21 1.34
H 3.34 0.80 3.38 1.28 1.61 -1.43
H 3.13 2.12 0.57 -1.65 -2.28 1.02
H 1.68 -0.31 2.11 0.16 -0.51 1.27
H -0.80 0.77 -1.71 -6.79 -8.53 -0.98
H -1.74 2.85 -0.78 0.04 0.52 -0.20
H -1.09 2.01 0.40 -0.88 -3.32 4.93
H -0.12 3.19 -0.29 1.92 2.23 0.70
H -0.97 2.64 -3.16 2.82 -1.01 -1.15
H 0.46 1.63 -3.55 7.34 -13.12 -14.17
H 0.71 3.00 -2.74 1.53 1.32 0.01
H 0.35 -1.56 -1.63 -0.26 0.13 1.15
H -1.58 -3.45 -1.45 0.93 -0.31 -2.46
H -2.42 -2.37 2.30 0.70 1.02 0.46
H -0.76 -0.43 2.32 0.85 -0.34 -0.96

CC(=O)O[C@H](CC1CC1)c1ccncc1:

Energy above the relaxed shape: 2.78 eV

30
positions, forces
C 2.63 -3.04 -0.95 -0.46 -1.41 0.85
C 2.13 -1.65 -0.96 -5.51 -6.95 4.10
O 2.73 -0.77 -1.26 5.40 8.59 -3.21
O 0.81 -1.53 -0.44 1.64 -1.42 -0.45
C 0.33 -0.22 -0.38 -4.07 -1.81 2.65
C 0.69 0.44 0.96 4.31 -2.31 -0.68
C 0.25 1.80 1.12 0.67 2.57 -0.25
C 1.08 2.83 1.88 -0.93 -2.14 -4.52
C 0.97 2.91 0.31 -4.10 0.47 4.31
C -1.29 -0.42 -0.44 5.02 -0.66 1.37
C -1.97 0.52 -1.04 -3.29 3.07 -4.21
C -3.39 0.36 -1.22 5.40 -5.89 6.19
N -3.98 -0.63 -0.50 -1.09 1.30 -1.97
C -3.22 -1.52 0.13 -2.35 -0.06 0.26
C -1.91 -1.47 0.22 2.77 0.80 -0.45
H 3.67 -3.13 -1.31 -0.62 0.19 -0.09
H 1.91 -3.60 -1.52 0.10 -0.57 -0.69
H 2.56 -3.54 0.04 0.11 0.75 -0.37
H 0.67 0.29 -1.19 0.69 1.77 -2.06
H 0.46 -0.24 1.79 -0.35 0.15 -0.18
H 1.91 0.37 0.91 -2.61 0.54 0.36
H -0.81 1.93 1.19 -0.59 0.11 0.09
H 1.98 2.46 2.19 2.17 -0.64 1.12
H 0.55 3.46 2.46 -1.30 2.19 1.69
H 1.73 2.62 -0.25 3.27 -1.03 -2.14
H 0.32 3.68 -0.06 0.13 0.10 -0.16
H -1.54 1.33 -1.69 0.04 -0.75 1.05
H -3.93 0.99 -1.68 -4.18 4.54 -3.55
H -3.74 -2.30 0.62 -0.64 -0.67 0.44
H -1.31 -2.16 0.74 0.36 -0.86 0.48

CC[C@H]1C[C@@H]1/C=C\C1CCC1:

Energy above the relaxed shape: 0.42 eV

29
positions, forces
C 2.69 -1.61 0.37 -1.29 0.23 1.40
C 2.19 -1.23 1.78 0.59 -0.49 0.10
C 0.71 -1.35 1.92 -0.29 -2.73 0.26
C -0.08 -0.55 2.91 0.70 0.53 -0.52
C -0.18 -0.30 1.40 -0.87 0.56 0.05
C -1.46 -0.65 0.72 1.03 -1.20 1.67
C -1.95 -0.05 -0.32 -0.57 1.68 -2.21
C -1.30 1.13 -1.01 -1.33 -0.26 0.59
C -0.16 0.92 -1.97 1.06 -2.31 -1.90
C -0.72 2.05 -2.85 1.77 1.28 0.06
C -2.04 1.86 -2.17 -0.82 0.47 1.28
H 2.46 -2.64 0.20 -0.09 -0.69 -0.27
H 2.15 -1.01 -0.34 -0.07 0.31 -0.57
H 3.74 -1.47 0.28 1.11 0.23 -0.20
H 2.71 -1.84 2.55 -0.37 0.14 -0.37
H 2.46 -0.22 2.03 0.22 0.63 -0.02
H 0.32 -2.41 1.79 0.44 1.22 0.02
H 0.47 0.17 3.49 -0.02 0.11 0.04
H -0.92 -0.99 3.41 -0.37 -0.28 0.12
H 0.33 0.57 1.05 -0.08 0.18 -0.07
H -1.99 -1.52 1.11 0.09 0.04 0.13
H -2.87 -0.40 -0.77 0.09 -0.04 0.12
H -1.01 1.88 -0.30 0.16 0.36 0.53
H 0.88 0.98 -1.62 -0.21 0.13 0.07
H -0.24 -0.10 -2.51 0.01 1.62 0.88
H -0.23 3.02 -2.54 -0.65 -0.91 -0.47
H -0.66 1.94 -3.93 0.00 0.04 -0.10
H -2.68 1.18 -2.68 -0.50 -0.77 -0.61
H -2.65 2.73 -1.91 0.26 -0.08 -0.04

C/N=C(\C#N)COC(C)=O:

Energy above the relaxed shape: 7.99 eV

18
positions, forces
C 1.33 0.63 -2.12 4.40 4.10 1.09
N 0.77 0.30 -0.82 1.54 -1.09 -3.23
C -0.03 1.12 -0.42 -6.01 4.76 3.41
C -0.55 2.60 -1.01 17.81 -46.74 25.40
N -0.84 3.37 -1.46 -16.18 43.52 -25.18
C -0.91 0.89 0.86 8.84 1.89 3.48
O -0.37 -0.33 1.55 -0.48 4.84 -1.41
C -0.67 -1.37 0.85 -3.15 -2.52 2.30
C 0.02 -2.44 1.62 -2.64 -5.77 0.38
O -1.65 -1.49 0.12 2.09 0.38 -0.05
H 2.50 0.76 -1.91 -2.25 -0.62 -0.55
H 1.24 -0.05 -2.88 -0.56 -2.18 -1.25
H 1.11 1.67 -2.59 -0.34 -1.69 1.23
H -0.62 1.77 1.68 -0.93 -2.10 -2.26
H -1.87 0.82 0.74 -5.48 -0.36 -1.12
H -0.13 -2.69 2.81 -0.09 1.56 -3.19
H -0.31 -3.43 1.08 0.41 1.57 1.20
H 1.02 -2.47 1.43 3.02 0.45 -0.23